## Isomers, calculated (isolated molecules, 298.15 K)

### C11H7N3 (±3 kJ/mol)

isomer                  ΔH relative to the lowest isomer listed (kJ/mol)
c1ccc2c(c1)cnc1nnccc12  109.7
c1ccc2c(c1)nnc1cnccc12  108.9
N#Cc1ncccc1-c1ccncc1    93.2
c1ccc2nc3ncccc3nc2c1    39.3
c1cnc2cnc3cnccc3c2c1    22.4
c1cc2c(ccc3ncncc32)cn1  12.9
c1ccc2c(c1)cnc1ncncc12  11.5
c1cnc2ccc3cncnc3c2c1    0.0

### C2H3BrO2 (±0.6 kJ/mol)

isomer              ΔH relative to the lowest isomer listed (kJ/mol)
O[C@@H]1O[C@H]1Br   7.8
O[C@@H]1O[C@@H]1Br  0.0

### C11H19NO (±1 kJ/mol)

isomer                               ΔH relative to the lowest isomer listed (kJ/mol)
CC(=O)N[C@@H]1CCC[C@H]2CCC[C@@H]21   4.9
CC(=O)N[C@@H]1CCC[C@@H]2CCC[C@@H]21  3.8
CC(=O)N[C@@H]1CCC[C@H]2CCC[C@H]21    1.1
CC(=O)N[C@@H]1CCC[C@@H]2CCC[C@H]21   0.0